Calculated bond strengths (gas phase, 298.15 K, some bonds left out, ±0.03 eV):

**COC(=O)C1CCCC(C(C)C)N1**

| bond | radicals formed | bond dissociation enthalpy (eV) |
| --- | --- | --- |
| C-C | COC(=O)C1CCC[CH]N1 + C[CH]C (isopropyl radical) | 3.490 |
| C-C | CO[C]=O + CC(C)C1CCC[CH]N1 | 3.728 |
| C-C | C[CH]C1CCCC(C(=O)OC)N1 + [CH3] (methyl radical) | 3.806 |
| C-H | COC(=O)C1CCC[C](C(C)C)N1 + [H] (hydrogen atom) | 3.947 |
| N-H | COC(=O)C1CCCC(C(C)C)[N]1 + [H] (hydrogen atom) | 4.161 |
| C-H | COC(=O)C1CCCC([C](C)C)N1 + [H] (hydrogen atom) | 4.173 |
| C-O | C[O] (methoxy radical) + CC(C)C1CCCC([C]=O)N1 | 4.285 |
| C-H | COC(=O)C1C[CH]CC(C(C)C)N1 + [H] (hydrogen atom) | 4.304 |
| C-H | [CH2]OC(=O)C1CCCC(C(C)C)N1 + [H] (hydrogen atom) | 4.323 |
| C-H | COC(=O)C1CC[CH]C(C(C)C)N1 + [H] (hydrogen atom) | 4.334 |
| C-H | [CH2]C(C)C1CCCC(C(=O)OC)N1 + [H] (hydrogen atom) | 4.379 |
| C-H | COC(=O)C1[CH]CCC(C(C)C)N1 + [H] (hydrogen atom) | 4.398 |

**Fc1ccc(-c2cccc3ccccc23)cc1 (1-(4-fluorophenyl)naphthalene)**

| bond | radicals formed | bond dissociation enthalpy (eV) |
| --- | --- | --- |
| C-H | Fc1ccc(-c2cccc3cc[c]cc23)cc1 + [H] (hydrogen atom) | 4.863 |
| C-H | Fc1ccc(-c2c[c]cc3ccccc23)cc1 + [H] (hydrogen atom) | 4.868 |
| C-H | Fc1ccc(-c2cc[c]c3ccccc23)cc1 + [H] (hydrogen atom) | 4.887 |
| C-H | Fc1ccc(-c2cccc3c[c]ccc23)cc1 + [H] (hydrogen atom) | 4.893 |
| C-H | Fc1ccc(-c2cccc3[c]cccc23)cc1 + [H] (hydrogen atom) | 4.902 |
| C-H | Fc1ccc(-c2[c]ccc3ccccc23)cc1 + [H] (hydrogen atom) | 4.907 |
| C-H | Fc1ccc(-c2cccc3ccc[c]c23)cc1 + [H] (hydrogen atom) | 4.908 |
| C-H | Fc1c[c]c(-c2cccc3ccccc23)cc1 + [H] (hydrogen atom) | 4.923 |
| C-H | Fc1[c]cc(-c2cccc3ccccc23)cc1 + [H] (hydrogen atom) | 4.966 |
| C-C | Fc1cc[c]cc1 + [c]1cccc2ccccc12 | 5.088 |
| C-F | [F] (fluorine atom) + [c]1ccc(-c2cccc3ccccc23)cc1 | 5.466 |